## Heats of reaction (computed, isolated molecules, 298.15 K, from a machine-learned potential, ±0.03 eV)

| reaction | type | heat of reaction (eV) | Gibbs energy of reaction (eV) |
| --- | --- | --- | --- |
| CC(C)(C)C1CC(=O)N(Cc2ccccc2)C1 + C (methane) -> CC(C)C (isobutane) + CC1CC(=O)N(Cc2ccccc2)C1 | exchange of groups with methane | 0.176 | 0.072 |
| CC(C)(C)C1CC(=O)N(F)C1 + C (methane) -> CC (ethane) + CC(C)C1CC(=O)N(F)C1 | exchange of groups with methane | 0.161 | 0.106 |
| CC(C)(C)C1CC(=O)N(O)C1 + ClCl (chlorine) -> CC(C)(C)C1(Cl)CC(=O)N(O)C1 + Cl (hydrogen chloride) | chlorination of a saturated carbon | -1.240 | -1.202 |
| CC(C)(C)C1CC(=O)N(S(C)(=O)=O)C1 + ClCl (chlorine) -> CC(C)(C)C1CC(=O)N(S(C)(=O)=O)C1Cl + Cl (hydrogen chloride) | chlorination of a saturated carbon | -1.261 | -1.213 |
| CC(C)(C)C1CC(=O)N(S)C1 + ClCl (chlorine) -> CC(C)(C)C1(Cl)CC(=O)N(S)C1 + Cl (hydrogen chloride) | chlorination of a saturated carbon | -1.287 | -1.240 |
| CC(C)(C)N1CC(C#N)CC1=O + ClCl (chlorine) -> CC(C)(CCl)N1CC(C#N)CC1=O + Cl (hydrogen chloride) | chlorination of a saturated carbon | -1.274 | -1.235 |